Conformers (calculated, gas phase, atoms numbered as in the SMILES, hydrogens last, ±0.004 eV):

C#Cc1nnc(Cl)n1[C@H](C)c1nccn1CN

| conformer | shape | ΔE (eV) |
| --- | --- | --- |
| 1 | C6-N8-C9-C10 -106°; N8-C9-C11-N12 125°; C14-N15-C16-N17 -83°; N15-C16-N17-H27 -66° | 0.000 |
| 2 | C6-N8-C9-C10 72°; N8-C9-C11-N12 123°; C14-N15-C16-N17 -83°; N15-C16-N17-H27 -68° | 0.001 |
| 3 | C6-N8-C9-C10 -101°; N8-C9-C11-N12 133°; C14-N15-C16-N17 126°; N15-C16-N17-H27 -78° | 0.014 |
| 4 | C6-N8-C9-C10 73°; N8-C9-C11-N12 125°; C14-N15-C16-N17 -75°; N15-C16-N17-H27 163° | 0.055 |

C#Cc1nnc(NCC)s1

| conformer | shape | ΔE (eV) |
| --- | --- | --- |
| 1 | N5-C6-N7-C8 13°; C6-N7-C8-C9 73° | 0.000 |
| 2 | N5-C6-N7-C8 12°; C6-N7-C8-C9 -177° | 0.008 |
| 3 | N5-C6-N7-C8 -159°; C6-N7-C8-C9 -178° | 0.008 |
| 4 | N5-C6-N7-C8 154°; C6-N7-C8-C9 -71° | 0.010 |
| 5 | N5-C6-N7-C8 168°; C6-N7-C8-C9 87° | 0.038 |